Isomers (computed, isolated molecules, 298.15 K, ±0.011 eV):

C14H16FNO:

{"isomer": "C=C[C@H](C[C@H](C=C)C(N)=O)c1ccc(F)cc1", "relative_enthalpy_ev": 0.000}
{"isomer": "C=C[C@@H](C[C@H](C=C)c1ccc(F)cc1)C(N)=O", "relative_enthalpy_ev": 0.013}

C8H7FO3:

{"isomer": "O=C(/C=C(\\O)F)Cc1ccco1", "relative_enthalpy_ev": 0.000}
{"isomer": "O=C(/C=C(/O)F)Cc1ccco1", "relative_enthalpy_ev": 0.624}

C15H14O:

{"isomer": "COc1ccc([C@@H]2C=CC3=CC=C[C@H]32)cc1", "relative_enthalpy_ev": 0.000}
{"isomer": "COc1ccc([C@@H]2C=CC3=CC=C[C@@H]32)cc1", "relative_enthalpy_ev": 0.021}